# Computed conformers (gas phase, atoms numbered as in the SMILES, hydrogens last, from a machine-learned potential, ±0.1 kcal/mol)

## C#C[C@H]1CC[C@@H](C(=O)O)[C@H](NC(C)=O)C1

conformer: shape | relative energy (kcal/mol)
1: C5-C6-C7-O8 -145°; C6-C7-O9-H23 172°; C6-C10-N11-C12 89°; C10-N11-C12-C13 -169°; C2 on C3 axial; C7 on C6 equatorial; N11 on C10 equatorial | 0.00
2: C5-C6-C7-O8 126°; C6-C7-O9-H23 -179°; C6-C10-N11-C12 74°; C10-N11-C12-C13 175°; C2 on C3 equatorial; C7 on C6 axial; N11 on C10 axial | 0.63
3: C5-C6-C7-O8 125°; C6-C7-O9-H23 -178°; C6-C10-N11-C12 74°; C10-N11-C12-C13 172°; C2 on C3 equatorial; C7 on C6 axial; N11 on C10 axial | 0.67
4: C5-C6-C7-O8 26°; C6-C7-O9-H23 -176°; C6-C10-N11-C12 89°; C10-N11-C12-C13 -174°; C2 on C3 axial; C7 on C6 equatorial; N11 on C10 equatorial | 0.89
5: C5-C6-C7-O8 -11°; C6-C7-O9-H23 178°; C6-C10-N11-C12 157°; C10-N11-C12-C13 178°; C2 on C3 equatorial; C7 on C6 axial; N11 on C10 axial | 1.91

## C#C[C@H]1CC[C@@H](C(=O)O)[C@@H](NC(C)=O)C1

1: C5-C6-C7-O8 132°; C6-C7-O9-H23 -178°; C6-C10-N11-C12 -123°; C10-N11-C12-C13 -178°; C2 on C3 equatorial; C7 on C6 axial; N11 on C10 equatorial; hydrogen bond N11-H···O8 2.21 Å | 0.00
2: C5-C6-C7-O8 125°; C6-C7-O9-H23 -179°; C6-C10-N11-C12 -83°; C10-N11-C12-C13 172°; C2 on C3 equatorial; C7 on C6 axial; N11 on C10 equatorial | 0.03
3: C5-C6-C7-O8 -11°; C6-C7-O9-H23 178°; C6-C10-N11-C12 -150°; C10-N11-C12-C13 -174°; C2 on C3 equatorial; C7 on C6 axial; N11 on C10 equatorial | 1.98
4: C5-C6-C7-O8 -28°; C6-C7-O9-H23 178°; C6-C10-N11-C12 -79°; C10-N11-C12-C13 172°; C2 on C3 equatorial; C7 on C6 axial; N11 on C10 equatorial | 2.27
5: C5-C6-C7-O8 38°; C6-C7-O9-H23 -7°; C6-C10-N11-C12 -50°; C10-N11-C12-C13 -176°; C2 on C3 equatorial; C7 on C6 axial; N11 on C10 equatorial; hydrogen bond O9-H···O14 1.93 Å | 3.20

## C#C[C@H]1CC[C@H](C(=O)OC)[C@H](SC)C1

1: C5-C6-C7-O8 -54°; C6-C7-O9-C10 176°; C6-C11-S12-C13 61°; C2 on C3 axial; C7 on C6 axial; S12 on C11 equatorial | 0.00
2: C5-C6-C7-O8 3°; C6-C7-O9-C10 179°; C6-C11-S12-C13 155°; C2 on C3 equatorial; C7 on C6 equatorial; S12 on C11 axial | 0.26
3: C5-C6-C7-O8 -168°; C6-C7-O9-C10 -180°; C6-C11-S12-C13 118°; C2 on C3 equatorial; C7 on C6 equatorial; S12 on C11 axial | 0.48
4: C5-C6-C7-O8 116°; C6-C7-O9-C10 -177°; C6-C11-S12-C13 58°; C2 on C3 axial; C7 on C6 axial; S12 on C11 equatorial | 1.20

## C#C[C@H]1CC[C@H](C(=O)OC)[C@@H](SC)C1

1: C5-C6-C7-O8 -57°; C6-C7-O9-C10 177°; C6-C11-S12-C13 59°; C2 on C3 equatorial; C7 on C6 equatorial; S12 on C11 equatorial | 0.00
2: C5-C6-C7-O8 -80°; C6-C7-O9-C10 -178°; C6-C11-S12-C13 -113°; C2 on C3 equatorial; C7 on C6 equatorial; S12 on C11 equatorial | 0.22
3: C5-C6-C7-O8 115°; C6-C7-O9-C10 -177°; C6-C11-S12-C13 53°; C2 on C3 equatorial; C7 on C6 equatorial; S12 on C11 equatorial | 0.22
4: C5-C6-C7-O8 -63°; C6-C7-O9-C10 179°; C6-C11-S12-C13 -161°; C2 on C3 equatorial; C7 on C6 equatorial; S12 on C11 equatorial | 0.30
5: C5-C6-C7-O8 101°; C6-C7-O9-C10 -180°; C6-C11-S12-C13 -161°; C2 on C3 equatorial; C7 on C6 equatorial; S12 on C11 equatorial | 1.11

## C#C[C@H]1CC[C@H](C(=O)OC)C[C@H]1C(N)=O

1: C5-C6-C7-O8 -107°; C6-C7-O9-C10 -178°; C11-C12-C13-N14 -175°; C12-C13-N14-H29 -16°; C2 on C3 equatorial; C7 on C6 equatorial; C13 on C12 axial | 0.00
2: C5-C6-C7-O8 -14°; C6-C7-O9-C10 179°; C11-C12-C13-N14 -177°; C12-C13-N14-H29 -15°; C2 on C3 equatorial; C7 on C6 equatorial; C13 on C12 axial | 0.31
3: C5-C6-C7-O8 -134°; C6-C7-O9-C10 178°; C11-C12-C13-N14 -2°; C12-C13-N14-H29 10°; C2 on C3 axial; C7 on C6 axial; C13 on C12 equatorial | 0.71
4: C5-C6-C7-O8 -114°; C6-C7-O9-C10 -179°; C11-C12-C13-N14 -164°; C12-C13-N14-H29 19°; C2 on C3 axial; C7 on C6 axial; C13 on C12 equatorial | 1.15

## C#C[C@H]1CC[C@@H](C(=O)OC)C[C@@H]1C(N)=O

1: C5-C6-C7-O8 -11°; C6-C7-O9-C10 178°; C11-C12-C13-N14 140°; C12-C13-N14-H29 22°; C2 on C3 equatorial; C7 on C6 axial; C13 on C12 equatorial | 0.00
2: C5-C6-C7-O8 173°; C6-C7-O9-C10 -179°; C11-C12-C13-N14 37°; C12-C13-N14-H29 -180°; C2 on C3 axial; C7 on C6 equatorial; C13 on C12 axial | 1.23
3: C5-C6-C7-O8 -2°; C6-C7-O9-C10 -180°; C11-C12-C13-N14 -122°; C12-C13-N14-H29 -26°; C2 on C3 equatorial; C7 on C6 axial; C13 on C12 equatorial | 1.33
4: C5-C6-C7-O8 -60°; C6-C7-O9-C10 -180°; C11-C12-C13-N14 168°; C12-C13-N14-H29 -174°; C2 on C3 axial; C7 on C6 equatorial; C13 on C12 axial | 2.44
5: C5-C6-C7-O8 100°; C6-C7-O9-C10 177°; C11-C12-C13-N14 166°; C12-C13-N14-H29 170° | 4.34